Tautomeric equilibria (calculated, isolated molecules, 298.15 K, machine-learned potential, ±0.5 kcal/mol)

| tautomer A | tautomer B | ΔH (A to B) (kcal/mol) | ΔG (A to B) (kcal/mol) |
| --- | --- | --- | --- |
| CP(C)C(O)=CC(=O)c1ccc([N+](=O)[O-])cc1 | CP(C)C(=O)CC(=O)c1ccc([N+](=O)[O-])cc1 | 2.0 | 1.4 |
| CP(C)C(=O)C=C(O)c1ccc([N+](=O)[O-])cc1 | CP(C)C(=O)CC(=O)c1ccc([N+](=O)[O-])cc1 | 3.0 | 2.6 |
| N=C(O)c1cocc1C(F)(F)F | NC(=O)c1cocc1C(F)(F)F | -11.5 | -11.7 |
| CCOC1C=NC(=O)C(F)C1=N | CCOc1cnc(O)c(F)c1N | -30.7 | -30.1 |
| CCOC1=CN=C(O)C(F)C1=N | CCOc1cnc(O)c(F)c1N | -26.6 | -26.2 |
| CCOc1c[nH]c(O)c(F)c1=N | CCOc1cnc(O)c(F)c1N | -23.9 | -23.2 |
| CCOc1c[nH]c(=O)c(F)c1N | CCOc1cnc(O)c(F)c1N | -1.4 | -1.2 |
| CC(O)=NC=CCC(F)(F)F | CC(=O)NC=CCC(F)(F)F | -11.7 | -11.6 |
| C=C(O)N=CCCC(F)(F)F | CC(=O)NC=CCC(F)(F)F | -21.4 | -22.1 |
| C=C(O)NC=CCC(F)(F)F | CC(=O)NC=CCC(F)(F)F | -23.4 | -24.0 |
| CC(=O)N=CCCC(F)(F)F | CC(=O)NC=CCC(F)(F)F | -5.8 | -5.7 |
| Cc1nc2cc(CO)ccc2[nH]1 | Cc1nc2ccc(CO)cc2[nH]1 | 0.0 | 0.1 |
| C=C1Nc2ccc(CO)cc2N1 | Cc1nc2ccc(CO)cc2[nH]1 | -21.1 | -21.0 |
| C=C(O)OC(=C=O)CCCl | CC(=O)OC(=C=O)CCCl | -24.7 | -25.5 |